## Geometry and vibrations of NC[C@H]1CC(=O)N(N)C1, C5H11N3O, computed (gas phase, Å, at the energy minimum)

Vibrational wavenumbers, cm⁻¹: 70, 125, 142, 173, 217, 235, 258, 325, 351, 425, 529, 585, 655, 700, 806, 821, 870, 919, 945, 1010, 1025, 1060, 1071, 1105, 1114, 1156, 1202, 1257, 1272, 1300, 1303, 1323, 1352, 1369, 1384, 1429, 1461, 1475, 1516, 1546, 1662, 1692, 1760, 2990, 3030, 3058, 3066, 3079, 3117, 3120, 3445, 3507, 3524, 3594
Zero-point energy: 457.7 kJ/mol
Entropy at 298.15 K (vibrations below 60 cm^-1 counted as 60): 393.3 J/(mol K)
Rotational constants (GHz): 2.962, 1.139, 0.936

20
NC[C@H]1CC(=O)N(N)C1 C5H11N3O
H -2.107 0.796 -0.540
N 0.467 -0.816 2.681
H -1.303 2.100 0.325
C -0.081 -0.388 -1.676
H 0.530 1.588 -1.127
H -0.859 -0.076 -2.382
H 1.546 1.075 0.979
C 0.999 0.250 0.515
N 1.192 -0.707 -2.314
H -0.444 -1.288 -1.174
H 1.473 0.044 -2.932
N 0.034 -0.303 1.446
H 1.106 -1.535 -2.886
C 0.100 0.714 -0.638
C -1.206 0.242 1.335
O -2.093 0.120 2.161
H 1.711 -0.505 0.191
H -0.241 -0.529 3.353
C -1.228 1.047 0.052
H 0.406 -1.827 2.633